Heats of reaction (calculated, isolated molecules, 298.15 K, machine-learned potential, ±0.6 kcal/mol)

| reaction | reaction enthalpy (kcal/mol) | ΔG (kcal/mol) | log10 K |
| --- | --- | --- | --- |
| [SiH3]C1COOO1 + chlorine (ClCl) -> [SiH3]C1OOOC1Cl + hydrogen chloride (Cl) | -29.7 | -29.0 | 21.2 |
| [SiH3]C1COOO1 + chlorine (ClCl) -> [SiH3]C1(Cl)COOO1 + hydrogen chloride (Cl) | -31.9 | -31.1 | 22.8 |
| COC(C)=NCC(=O)O + methanol (CO) -> COC(=O)CN=C(C)OC + water (O) | -3.5 | -2.1 | 1.5 |
| COC(C)=NCC(=O)O + hydrogen ([H][H]) -> COC(C)NCC(=O)O | -11.5 | -1.9 | 1.4 |
| COC(C)=NCC(=O)O + chlorine (ClCl) -> COC(C)=NC(Cl)C(=O)O + hydrogen chloride (Cl) | -26.7 | -25.9 | 19.0 |
| COC(C)=NCC(=O)O + methylamine (CN) -> CNC(=O)CN=C(C)OC + water (O) | -8.6 | -8.1 | 5.9 |
| OCc1ccc(O)s1 + nitric acid (O[N+](=O)[O-]) -> O=[N+]([O-])c1cc(CO)sc1O + water (O) | -36.0 | -33.6 | 24.7 |
| OCc1ccc(O)s1 -> O=Cc1ccc(O)s1 + hydrogen ([H][H]) | 12.1 | 3.9 | -2.8 |
| OCc1ccc(O)s1 + chlorine (ClCl) -> OCc1cc(Cl)c(O)s1 + hydrogen chloride (Cl) | -29.0 | -28.4 | 20.8 |
| OCc1ccc(O)s1 + chlorine (ClCl) -> Oc1ccc(C(O)Cl)s1 + hydrogen chloride (Cl) | -31.4 | -30.6 | 22.5 |
| CC(N)C(=O)OCN + chlorine (ClCl) -> CC(N)(Cl)C(=O)OCN + hydrogen chloride (Cl) | -33.0 | -32.4 | 23.7 |
| CC(N)C(=O)OCN + methane (C) -> ethane (CC) + NCOC(=O)CN | 5.5 | 3.6 | -2.6 |
| CC(N)C(=O)OCN + water (O) -> alanine (CC(N)C(=O)O) + NCO | 4.4 | 2.5 | -1.8 |
| CC(N)C(=O)OCN + methane (C) -> CC(C)N + NCOC=O | 9.1 | 6.7 | -4.9 |
| C1=CC(C2CCC2)C1 + hydrogen ([H][H]) -> CCC(C)C1C=CC1 | -35.3 | -27.8 | 20.4 |
| C1=CC(C2CCC2)C1 + chlorine (ClCl) -> ClC1(C2C=CC2)CCC1 + hydrogen chloride (Cl) | -33.9 | -32.9 | 24.1 |
| C1=CC(C2CCC2)C1 + water (O) -> OC1CC(C2CCC2)C1 | -15.6 | -4.3 | 3.2 |
| C1=CC(C2CCC2)C1 + chlorine (ClCl) -> ClC1CC(C2C=CC2)C1 + hydrogen chloride (Cl) | -32.5 | -32.0 | 23.5 |
| C#CCC(=O)OCS + methane (C) -> acetylene (C#C) + CCC(=O)OCS | 3.3 | 3.2 | -2.4 |
| C#CCC(=O)OCS + methane (C) -> propyne (C#CC) + CC(=O)OCS | -1.6 | -3.2 | 2.4 |
| C#CCC(=O)OCS + chlorine (ClCl) -> C#CCC(=O)OC(S)Cl + hydrogen chloride (Cl) | -25.0 | -24.6 | 18.0 |
| C#CCC(=O)OCS + hydrogen ([H][H]) -> C=CCC(=O)OCS | -42.5 | -33.7 | 24.7 |